Electron affinities of radicals (calculated, gas phase, 298.15 K, ±0.5 kcal/mol)

radical: anion; electron affinity (kcal/mol)
- [O]C1CCCC(F)C1: [O-]C1CCCC(F)C1; 51.6
- [O]C1CCCC(O)C1: [O-]C1CCCC(O)C1; 48.1